## Geometry (computed, gas phase, Å, at the energy minimum)

### NC[C@H]1[C@H]2[C@@H](c3cccs3)[C@@H]12, C9H11NS

Rotational constants (GHz): 1.591, 0.765, 0.645

22
NC[C@H]1[C@H]2[C@@H](c3cccs3)[C@@H]12 C9H11NS
N 1.4125 -2.0578 0.7081
C 0.0725 -1.5440 0.9836
C 0.1891 -0.3743 1.9330
C 0.7639 0.9644 1.5757
C -0.2875 1.5169 0.6717
C -0.5150 1.0036 -0.7069
C 0.4205 0.7230 -1.6627
C -0.1519 0.2815 -2.8887
C -1.5156 0.2435 -2.8402
S -2.1045 0.7436 -1.3103
C -0.7024 0.8222 1.9316
H 1.3617 -2.8693 0.1069
H 1.9372 -1.3536 0.2033
H -0.4860 -1.2645 0.0903
H -0.4941 -2.3283 1.4884
H 0.4913 -0.6936 2.9269
H 1.4864 1.5287 2.1381
H -0.3922 2.5973 0.7365
H 1.4807 0.8232 -1.4826
H 0.4197 0.0047 -3.7611
H -2.2012 -0.0508 -3.6163
H -1.1851 1.2838 2.7747

### COC(=O)Sc1cc(C#CF)c(B(O)O)nc1C(F)(F)OCCN, C12H12BF3N2O5S

Rotational constants (GHz): 0.327, 0.140, 0.112

36
COC(=O)Sc1cc(C#CF)c(B(O)O)nc1C(F)(F)OCCN C12H12BF3N2O5S
C 1.2705 -4.1920 0.9511
O 1.0107 -3.0119 1.7391
C 1.0367 -1.8712 1.0502
O 1.2333 -1.7611 -0.1273
S 0.7288 -0.5467 2.1980
C 0.7077 0.7964 1.0445
C 1.8846 1.4875 0.8094
C 1.8997 2.5770 -0.0668
C 3.1278 3.2696 -0.2987
C 4.1759 3.8242 -0.4726
F 5.2763 4.4363 -0.6797
C 0.6983 2.9477 -0.6866
B 0.4684 4.1417 -1.7039
O 1.4855 4.9536 -2.0825
O -0.7850 4.3228 -2.1821
N -0.4398 2.2658 -0.4459
C -0.4474 1.2347 0.3808
C -1.7871 0.5398 0.5626
F -2.7564 1.1573 -0.1440
F -2.1849 0.6470 1.8645
O -1.6629 -0.7489 0.1944
C -2.8423 -1.5666 0.2870
C -2.3510 -2.9991 0.2574
N -1.5723 -3.3651 -0.9167
H 2.2265 -4.0943 0.4447
H 0.4752 -4.3349 0.2237
H 1.2947 -5.0056 1.6659
H 2.7947 1.1799 1.3042
H 1.1832 5.6233 -2.7007
H -1.3653 3.6509 -1.8004
H -3.4911 -1.3441 -0.5608
H -3.3683 -1.3515 1.2169
H -1.7369 -3.1657 1.1443
H -3.2120 -3.6635 0.3336
H -0.8251 -2.6943 -1.0567
H -2.1504 -3.3393 -1.7467

### C=C(C)[C@H]1C[C@H]1c1ccc([N+](=O)[O-])cc1, C12H13NO2

Rotational constants (GHz): 1.290, 0.321, 0.304

28
C=C(C)[C@H]1C[C@H]1c1ccc([N+](=O)[O-])cc1 C12H13NO2
C -1.2604 -1.6592 -2.1492
C -1.7458 -1.0539 -1.0638
C -2.4117 0.2884 -1.1190
C -1.6732 -1.6623 0.2904
C -0.5779 -2.5889 0.7010
C -0.6099 -1.2028 1.2900
C 0.3698 -0.1496 0.9397
C 0.4076 1.0063 1.7283
C 1.2735 2.0499 1.4429
C 2.1112 1.9285 0.3451
N 3.0274 3.0264 0.0254
O 3.7536 2.8955 -0.9497
O 3.0098 4.0099 0.7520
C 2.1101 0.7984 -0.4562
C 1.2397 -0.2388 -0.1509
H -1.3285 -1.1947 -3.1231
H -0.7928 -2.6324 -2.0906
H -2.4737 0.6616 -2.1387
H -3.4209 0.2330 -0.7069
H -1.8575 1.0096 -0.5148
H -2.6413 -1.8294 0.7484
H -0.8180 -3.4106 1.3582
H 0.1954 -2.8014 -0.0220
H -0.9622 -1.1355 2.3102
H -0.2560 1.0867 2.5788
H 1.3074 2.9424 2.0471
H 2.7829 0.7413 -1.2972
H 1.2412 -1.1187 -0.7753

### C=C(C)[C@H]1C[C@@H]1c1ccc([N+](=O)[O-])cc1, C12H13NO2

Rotational constants (GHz): 1.955, 0.234, 0.222

28
C=C(C)[C@H]1C[C@@H]1c1ccc([N+](=O)[O-])cc1 C12H13NO2
C 0.1885 2.2220 -2.7278
C 0.2463 0.8937 -2.8387
C 0.2770 0.1985 -4.1679
C 0.2912 -0.0154 -1.6615
C 1.6143 -0.5334 -1.1772
C 0.8247 0.4373 -0.3277
C 0.1867 -0.0054 0.9321
C -0.3452 -1.2903 1.0860
C -0.9397 -1.6804 2.2758
C -0.9964 -0.7709 3.3212
N -1.6193 -1.1772 4.5836
O -2.0826 -2.3068 4.6508
O -1.6387 -0.3624 5.4949
C -0.4799 0.5092 3.2082
C 0.1082 0.8818 2.0082
H 0.1714 2.8514 -3.6064
H 0.1483 2.7100 -1.7646
H 1.1851 -0.3987 -4.2645
H 0.2363 0.9096 -4.9898
H -0.5664 -0.4877 -4.2616
H -0.5266 -0.7263 -1.6119
H 2.5017 -0.1458 -1.6558
H 1.6787 -1.5558 -0.8340
H 1.2145 1.4447 -0.2965
H -0.2958 -2.0001 0.2715
H -1.3546 -2.6676 2.4053
H -0.5422 1.1871 4.0447
H 0.5145 1.8787 1.9035

### C(=N/[C@H]1OCCC[C@H]1OC1CCCCC1)/[C@@H]1CCCNCC1, C18H32N2O2

Rotational constants (GHz): 0.317, 0.219, 0.145

54
C(=N/[C@H]1OCCC[C@H]1OC1CCCCC1)/[C@@H]1CCCNCC1 C18H32N2O2
C -0.7488 -0.2973 -1.9884
N 0.4945 -0.0547 -2.0932
C 1.4613 -0.9410 -1.4782
O 2.2811 -1.5153 -2.4751
C 3.0219 -0.5549 -3.2272
C 3.9332 0.2581 -2.3281
C 3.1220 0.9169 -1.2149
C 2.3232 -0.1552 -0.4878
O 1.4614 0.3391 0.5183
C 2.1358 0.9069 1.6449
C 1.9762 2.4238 1.6392
C 0.5191 2.8296 1.8353
C -0.0380 2.2440 3.1287
C 0.0990 0.7250 3.1337
C 1.5487 0.3029 2.9144
C -1.4677 -1.4212 -1.2804
C -2.7882 -1.7194 -2.0061
C -3.9793 -0.8492 -1.6051
C -4.7114 -1.3652 -0.3614
N -4.0379 -1.2559 0.9217
C -2.6911 -1.8061 0.9862
C -1.6207 -1.0417 0.2012
H -1.4088 0.4250 -2.4752
H 1.0139 -1.7898 -0.9593
H 2.3346 0.1009 -3.7648
H 3.5907 -1.1382 -3.9478
H 4.4554 1.0105 -2.9212
H 4.6880 -0.4023 -1.8947
H 3.7831 1.4316 -0.5163
H 2.4272 1.6479 -1.6300
H 3.0214 -0.8801 -0.0468
H 3.1979 0.6475 1.5873
H 2.3638 2.8276 0.7040
H 2.5840 2.8353 2.4514
H 0.4339 3.9170 1.8398
H -0.0644 2.4622 0.9878
H 0.5107 2.6615 3.9791
H -1.0836 2.5287 3.2561
H -0.5180 0.3106 2.3350
H -0.2691 0.3096 4.0731
H 2.1559 0.6375 3.7609
H 1.6332 -0.7838 2.8618
H -0.8556 -2.3231 -1.3392
H -3.0586 -2.7641 -1.8362
H -2.6081 -1.6309 -3.0802
H -4.7000 -0.8427 -2.4263
H -3.6742 0.1904 -1.4547
H -5.6651 -0.8447 -0.2646
H -4.9468 -2.4215 -0.5234
H -4.0090 -0.2856 1.2079
H -2.4011 -1.8190 2.0381
H -2.7354 -2.8497 0.6632
H -1.8441 0.0275 0.2820
H -0.6460 -1.1651 0.6756

### C(=N/[C@H]1OCCC[C@@H]1OC1CCCCC1)/[C@H]1CCCNCC1, C18H32N2O2

Rotational constants (GHz): 0.481, 0.134, 0.114

54
C(=N/[C@H]1OCCC[C@@H]1OC1CCCCC1)/[C@H]1CCCNCC1 C18H32N2O2
C -0.2635 1.3517 -1.1550
N 0.2498 0.2364 -0.8193
C -0.5460 -0.6454 0.0116
O -1.6901 -1.0376 -0.7301
C -2.5537 -1.8708 0.0305
C -1.8602 -3.1576 0.4335
C -0.5858 -2.8329 1.2036
C 0.2769 -1.8623 0.4176
O 1.3538 -1.4461 1.2325
C 2.6169 -1.3886 0.5711
C 3.2435 -2.7722 0.4783
C 4.6345 -2.6975 -0.1458
C 5.5320 -1.7502 0.6434
C 4.8968 -0.3678 0.7549
C 3.4998 -0.4469 1.3647
C -1.6062 1.9337 -0.8119
C -1.4122 3.3766 -0.3219
C -2.5015 3.8844 0.6225
C -3.9346 3.4826 0.2509
N -4.2771 3.4567 -1.1632
C -3.9540 2.2134 -1.8470
C -2.4813 1.8773 -2.0724
H 0.3575 1.9859 -1.7920
H -0.8589 -0.1308 0.9348
H -3.4181 -2.0587 -0.6029
H -2.8891 -1.3283 0.9249
H -2.5349 -3.7664 1.0373
H -1.6206 -3.7237 -0.4688
H -0.0093 -3.7303 1.4276
H -0.8347 -2.3618 2.1585
H 0.6390 -2.3344 -0.5019
H 2.4710 -0.9767 -0.4324
H 2.5993 -3.4386 -0.0996
H 3.3101 -3.1812 1.4908
H 5.0772 -3.6932 -0.1949
H 4.5497 -2.3374 -1.1755
H 5.6860 -2.1569 1.6474
H 6.5145 -1.6788 0.1740
H 4.8277 0.0752 -0.2434
H 5.5269 0.2945 1.3503
H 3.0303 0.5367 1.3965
H 3.5599 -0.8156 2.3927
H -2.0712 1.3322 -0.0289
H -0.4513 3.4662 0.1903
H -1.3463 4.0275 -1.1977
H -2.3056 3.5204 1.6343
H -2.4305 4.9733 0.6732
H -4.6225 4.1549 0.7678
H -4.1440 2.4820 0.6340
H -3.8971 4.2558 -1.6526
H -4.4559 2.2219 -2.8163
H -4.4138 1.4090 -1.2672
H -2.0580 2.5670 -2.8102
H -2.4252 0.8734 -2.4988